## Computed electron affinities of radicals (gas phase, 298.15 K, from a machine-learned potential, ±2 kJ/mol)

radical: anion; electron affinity (kJ/mol)
- CC(C)(C)[N]C1CCCC1: CC(C)(C)[N-]C1CCCC1; 84
- CC(C)(C)[N]CC1CSC(N)C1: CC(C)(C)[N-]CC1CSC(N)C1; 112
- CC(C)(C)[N]NC1CS1: CC(C)(C)[N-]NC1CS1; 71
- CC(C)(C)[N]S(=O)(=O)c1ccccc1: CC(C)(C)[N-]S(=O)(=O)c1ccccc1; 301
- CC(C)(C)[N]S(=O)(=O)c1ncccc1NC(=O)C12CCC1NCO2: CC(C)(C)[N-]S(=O)(=O)c1ncccc1NC(=O)C12CCC1NCO2; 381
- CC(C)(C)NS(=O)(=O)c1ncccc1[N]C(=O)C12CCC1NCO2: CC(C)(C)NS(=O)(=O)c1ncccc1[N-]C(=O)C12CCC1NCO2; 328
- CC(C)(C)OB([O])Sc1nnno1: CC(C)(C)OB([O-])Sc1nnno1; 416